Electron affinities of radicals, computed (gas phase, 298.15 K, ±2 kJ/mol):

radical                   anion                      electron affinity (kJ/mol)
[CH2]C(=O)c1nc(N(C)C)co1  [CH2-]C(=O)c1nc(N(C)C)co1  208